Conformers (computed, gas phase, atoms numbered as in the SMILES, hydrogens last, machine-learned potential, ±0.004 eV)

**CC(=O)OCC(=O)NCc1cccs1**

conformer: shape, energy above the lowest (eV)
- 1: C1-C2-O4-C5 179°; C2-O4-C5-C6 87°; O4-C5-C6-O7 101°; C5-C6-N8-C9 171°; C6-N8-C9-C10 -85°; hydrogen bond N8-H···O3 2.05 Å, 0.000
- 2: C1-C2-O4-C5 180°; C2-O4-C5-C6 179°; O4-C5-C6-O7 -177°; C5-C6-N8-C9 -173°; C6-N8-C9-C10 83°, 0.005
- 3: C1-C2-O4-C5 -179°; C2-O4-C5-C6 -178°; O4-C5-C6-O7 -177°; C5-C6-N8-C9 -179°; C6-N8-C9-C10 142°, 0.016
- 4: C1-C2-O4-C5 -179°; C2-O4-C5-C6 -94°; O4-C5-C6-O7 177°; C5-C6-N8-C9 -173°; C6-N8-C9-C10 83°, 0.029
- 5: C1-C2-O4-C5 -178°; C2-O4-C5-C6 74°; O4-C5-C6-O7 -157°; C5-C6-N8-C9 -166°; C6-N8-C9-C10 104°, 0.041

**CP(C)NCC[C@@H](CCC(=O)O)[C@@]1(C[C@H](O)OCO)N[C@]1(O)CO**

- 1: C1-P2-N4-C5 35°; P2-N4-C5-C6 176°; N4-C5-C6-C7 -59°; C5-C6-C7-C8 -177°; C6-C7-C8-C9 -72°; hydrogen bond O16-H···N20 1.93 Å; hydrogen bond O22-H···O24 2.15 Å, 0.000
- 2: C1-P2-N4-C5 36°; P2-N4-C5-C6 -177°; N4-C5-C6-C7 -56°; C5-C6-C7-C8 180°; C6-C7-C8-C9 -174°; hydrogen bond O22-H···O24 2.22 Å, 0.077
- 3: C1-P2-N4-C5 -176°; P2-N4-C5-C6 154°; N4-C5-C6-C7 -126°; C5-C6-C7-C8 -36°; C6-C7-C8-C9 -145°; hydrogen bond N4-H···O17 2.06 Å; hydrogen bond O12-H···O24 1.86 Å; hydrogen bond O19-H···O16 2.27 Å; hydrogen bond O22-H···O11 1.83 Å, 0.289
- 4: C1-P2-N4-C5 -175°; P2-N4-C5-C6 175°; N4-C5-C6-C7 -53°; C5-C6-C7-C8 175°; C6-C7-C8-C9 175°, 0.320
- 5: C1-P2-N4-C5 -38°; P2-N4-C5-C6 96°; N4-C5-C6-C7 175°; C5-C6-C7-C8 57°; C6-C7-C8-C9 -92°; hydrogen bond O16-H···O11 1.91 Å; hydrogen bond O19-H···O16 2.11 Å; hydrogen bond O22-H···O24 2.19 Å, 0.335

**CP(C)NCC[C@@H](CCC(=O)O)[C@]1(C[C@@H](O)OCO)N[C@@]1(O)CO**

- 1: C1-P2-N4-C5 103°; P2-N4-C5-C6 -76°; N4-C5-C6-C7 -60°; C5-C6-C7-C8 173°; C6-C7-C8-C9 -95°; hydrogen bond N4-H···O22 2.19 Å; hydrogen bond O12-H···N20 1.88 Å; hydrogen bond O16-H···O19 2.08 Å; hydrogen bond O24-H···O16 1.90 Å, 0.000
- 2: C1-P2-N4-C5 -101°; P2-N4-C5-C6 77°; N4-C5-C6-C7 180°; C5-C6-C7-C8 79°; C6-C7-C8-C9 77°; hydrogen bond N20-H···O24 2.17 Å, 0.521
- 3: C1-P2-N4-C5 89°; P2-N4-C5-C6 70°; N4-C5-C6-C7 178°; C5-C6-C7-C8 171°; C6-C7-C8-C9 73°; hydrogen bond O12-H···N20 1.94 Å; hydrogen bond N20-H···O17 2.01 Å, 0.563
- 4: C1-P2-N4-C5 89°; P2-N4-C5-C6 162°; N4-C5-C6-C7 176°; C5-C6-C7-C8 -58°; C6-C7-C8-C9 -153°; hydrogen bond N20-H···O24 2.18 Å, 0.591

**CCC[C@@H](O)C#N**

- 1: C1-C2-C3-C4 -180°; C2-C3-C4-O5 176°; C3-C4-O5-H16 179°, 0.000
- 2: C1-C2-C3-C4 -179°; C2-C3-C4-O5 -61°; C3-C4-O5-H16 180°, 0.002
- 3: C1-C2-C3-C4 -178°; C2-C3-C4-O5 -63°; C3-C4-O5-H16 64°, 0.010
- 4: C1-C2-C3-C4 -180°; C2-C3-C4-O5 61°; C3-C4-O5-H16 64°, 0.018
- 5: C1-C2-C3-C4 -62°; C2-C3-C4-O5 -179°; C3-C4-O5-H16 -179°, 0.018

**OCN1CC[C@@H](S)C1**

- 1: H9-O1-C2-N3 54°; O1-C2-N3-C4 -174°; C5-C6-S7-H17 62°, 0.000
- 2: H9-O1-C2-N3 -79°; O1-C2-N3-C4 -60°; C5-C6-S7-H17 58°, 0.002
- 3: H9-O1-C2-N3 -75°; O1-C2-N3-C4 -59°; C5-C6-S7-H17 -174°, 0.004
- 4: H9-O1-C2-N3 55°; O1-C2-N3-C4 68°; C5-C6-S7-H17 59°, 0.004
- 5: H9-O1-C2-N3 -54°; O1-C2-N3-C4 173°; C5-C6-S7-H17 61°, 0.006

**CC(C)(Cc1ccccc1)Cc1ccccc1**

- 1: C1-C2-C4-C5 -179°; C2-C4-C5-C6 88°; C1-C2-C11-C12 61°; C2-C11-C12-C13 -92°, 0.000
- 2: C1-C2-C4-C5 -58°; C2-C4-C5-C6 -88°; C1-C2-C11-C12 -180°; C2-C11-C12-C13 -88°, 0.001
- 3: C1-C2-C4-C5 -62°; C2-C4-C5-C6 89°; C1-C2-C11-C12 61°; C2-C11-C12-C13 -90°, 0.003
- 4: C1-C2-C4-C5 -176°; C2-C4-C5-C6 74°; C1-C2-C11-C12 -58°; C2-C11-C12-C13 74°, 0.068
- 5: C1-C2-C4-C5 169°; C2-C4-C5-C6 -80°; C1-C2-C11-C12 51°; C2-C11-C12-C13 -80°, 0.073